## Reaction thermochemistry, computed (gas phase, 298.15 K, ±0.6 kcal/mol)

{"reaction": "C=CC1CCOC1=O + bromine, BrBr → O=C1OCCC1C(Br)CBr", "type": "addition of bromine to the C=C bond", "heat_of_reaction_kcal_per_mol": -29.7}
{"reaction": "C=CC1COC(=O)C1 + hydrogen bromide, Br → CC(Br)C1COC(=O)C1", "type": "addition of hydrogen bromide to the C=C bond", "heat_of_reaction_kcal_per_mol": -19.3}
{"reaction": "CC#CC1CCOC1=O + methane, C → C#CC1CCOC1=O + ethane, CC", "type": "exchange of groups with methane", "heat_of_reaction_kcal_per_mol": 7.5}
{"reaction": "CC#CC1COC(=O)C1 + chlorine, ClCl → CC#CC1(Cl)COC(=O)C1 + hydrogen chloride, Cl", "type": "chlorination of a saturated carbon", "heat_of_reaction_kcal_per_mol": -27.4}
{"reaction": "CC1CCOC1=O + chlorine, ClCl → O=C1OCCC1CCl + hydrogen chloride, Cl", "type": "chlorination of a saturated carbon", "heat_of_reaction_kcal_per_mol": -27.7}
{"reaction": "CC1COC(=O)C1 + chlorine, ClCl → O=C1CC(CCl)CO1 + hydrogen chloride, Cl", "type": "chlorination of a saturated carbon", "heat_of_reaction_kcal_per_mol": -27.8}